Conformers, calculated (isolated molecules, atoms numbered as in the SMILES, hydrogens last, ±0.004 eV)

**O=CCC(=O)/N=C/Cc1ccccc1**

conformer: shape, energy above the lowest (eV)
1: O1-C2-C3-C4 -4°; C2-C3-C4-O5 114°; C3-C4-N6-C7 129°; N6-C7-C8-C9 125°; C7-C8-C9-C10 142°, 0.000
2: O1-C2-C3-C4 -3°; C2-C3-C4-O5 108°; C3-C4-N6-C7 118°; N6-C7-C8-C9 -120°; C7-C8-C9-C10 66°, 0.005
3: O1-C2-C3-C4 2°; C2-C3-C4-O5 -103°; C3-C4-N6-C7 -115°; N6-C7-C8-C9 -116°; C7-C8-C9-C10 78°, 0.014
4: O1-C2-C3-C4 -4°; C2-C3-C4-O5 109°; C3-C4-N6-C7 124°; N6-C7-C8-C9 119°; C7-C8-C9-C10 105°, 0.014
5: O1-C2-C3-C4 133°; C2-C3-C4-O5 6°; C3-C4-N6-C7 129°; N6-C7-C8-C9 -121°; C7-C8-C9-C10 64°, 0.034

**Cc1ccc([C@H](O)C[S@](C)=O)cc1**

1: C4-C5-C6-O7 26°; C5-C6-O7-H20 -175°; C5-C6-C8-S9 -172°; C6-C8-S9-C10 75°; hydrogen bond O7-H···O11 1.89 Å, 0.000
2: C4-C5-C6-O7 -161°; C5-C6-O7-H20 -81°; C5-C6-C8-S9 57°; C6-C8-S9-C10 165°; hydrogen bond O7-H···O11 1.91 Å, 0.022
3: C4-C5-C6-O7 39°; C5-C6-O7-H20 66°; C5-C6-C8-S9 -172°; C6-C8-S9-C10 171°, 0.097
4: C4-C5-C6-O7 28°; C5-C6-O7-H20 170°; C5-C6-C8-S9 -174°; C6-C8-S9-C10 176°, 0.126
5: C4-C5-C6-O7 -134°; C5-C6-O7-H20 55°; C5-C6-C8-S9 -72°; C6-C8-S9-C10 86°, 0.139

**C=C[C@H](COC)OC(=O)C[C@H]1CO1**

1: C1-C2-C3-C4 -129°; C2-C3-C4-O5 173°; C3-C4-O5-C6 177°; C2-C3-O7-C8 -89°; C3-O7-C8-O9 -1°, 0.000
2: C1-C2-C3-C4 116°; C2-C3-C4-O5 -180°; C3-C4-O5-C6 -75°; C2-C3-O7-C8 -137°; C3-O7-C8-O9 5°, 0.006
3: C1-C2-C3-C4 -113°; C2-C3-C4-O5 -175°; C3-C4-O5-C6 -78°; C2-C3-O7-C8 -141°; C3-O7-C8-O9 6°, 0.013
4: C1-C2-C3-C4 129°; C2-C3-C4-O5 62°; C3-C4-O5-C6 177°; C2-C3-O7-C8 -147°; C3-O7-C8-O9 -3°, 0.017
5: C1-C2-C3-C4 -117°; C2-C3-C4-O5 66°; C3-C4-O5-C6 179°; C2-C3-O7-C8 -152°; C3-O7-C8-O9 -2°, 0.034

**C=C[C@H](COC)OC(=O)C[C@@H]1CO1**

1: C1-C2-C3-C4 -128°; C2-C3-C4-O5 173°; C3-C4-O5-C6 179°; C2-C3-O7-C8 -90°; C3-O7-C8-O9 -1°, 0.000
2: C1-C2-C3-C4 -131°; C2-C3-C4-O5 173°; C3-C4-O5-C6 178°; C2-C3-O7-C8 -90°; C3-O7-C8-O9 0°, 0.009
3: C1-C2-C3-C4 -118°; C2-C3-C4-O5 -53°; C3-C4-O5-C6 -170°; C2-C3-O7-C8 -158°; C3-O7-C8-O9 6°, 0.012
4: C1-C2-C3-C4 -8°; C2-C3-C4-O5 -176°; C3-C4-O5-C6 -80°; C2-C3-O7-C8 -139°; C3-O7-C8-O9 9°, 0.035
5: C1-C2-C3-C4 124°; C2-C3-C4-O5 67°; C3-C4-O5-C6 84°; C2-C3-O7-C8 -153°; C3-O7-C8-O9 0°, 0.037

**NN/C(=N/c1ccnnc1)[C@H]1c2nnsc2O[C@H]2CCNCC[C@H]12**

1: H25-N1-N2-C3 -30°; N1-N2-C3-N4 -15°; C3-N4-C5-C6 -68°; N2-C3-C11-C12 -64°, 0.000
2: H25-N1-N2-C3 -30°; N1-N2-C3-N4 -15°; C3-N4-C5-C6 -68°; N2-C3-C11-C12 -65°, 0.074
3: H25-N1-N2-C3 -32°; N1-N2-C3-N4 -14°; C3-N4-C5-C6 -68°; N2-C3-C11-C12 -56°, 0.075

**NN/C(=N/c1ccnnc1)[C@H]1c2nnsc2O[C@H]2CCNCC[C@@H]12**

1: H25-N1-N2-C3 84°; N1-N2-C3-N4 -11°; C3-N4-C5-C6 116°; N2-C3-C11-C12 -13°; hydrogen bond N2-H···N13 2.05 Å, 0.000
2: H25-N1-N2-C3 87°; N1-N2-C3-N4 -10°; C3-N4-C5-C6 -72°; N2-C3-C11-C12 -14°; hydrogen bond N2-H···N13 2.06 Å, 0.008
3: H25-N1-N2-C3 -28°; N1-N2-C3-N4 -10°; C3-N4-C5-C6 114°; N2-C3-C11-C12 -14°; hydrogen bond N2-H···N13 2.05 Å, 0.173
4: H25-N1-N2-C3 86°; N1-N2-C3-N4 -9°; C3-N4-C5-C6 -72°; N2-C3-C11-C12 -6°; hydrogen bond N2-H···N13 2.01 Å, 0.173
5: H25-N1-N2-C3 85°; N1-N2-C3-N4 -10°; C3-N4-C5-C6 119°; N2-C3-C11-C12 -6°; hydrogen bond N2-H···N13 2.01 Å, 0.198